Relaxed molecules: calculated positions (Å); atoms in the order of the SMILES, hydrogens last

CO/C=C\OCC(N)=O

Bonds of each atom but hydrogen, with their lengths:
C1: O2 1.419, H10 1.085, H11 1.092, H12 1.089
O2: C1 1.419, C3 1.361
C3: O2 1.361, C4 1.332, H13 1.081
C4: C3 1.332, O5 1.368, H14 1.083
O5: C4 1.368, C6 1.417
C6: O5 1.417, C7 1.521, H15 1.091, H16 1.087
C7: C6 1.521, N8 1.348, O9 1.218
N8: C7 1.348, H17 1.003, H18 1.006
O9: C7 1.218

Double bonds: C3=C4, C7=O9

Angles: C1–O2–C3 114°, O2–C3–C4 121°, C3–C4–O5 121°, C4–O5–C6 114°, O5–C6–C7 114°, C6–C7–N8 116°, C6–C7–O9 120°, N8–C7–O9 125°

atom,x (Å),y (Å),z (Å)
C1,2.439,1.057,-1.437
O2,1.400,0.545,-0.618
C3,0.294,1.337,-0.579
C4,-0.628,1.194,0.372
O5,-0.446,0.331,1.418
C6,-1.536,-0.548,1.632
C7,-1.511,-1.786,0.748
N8,-0.380,-1.975,0.040
O9,-2.463,-2.545,0.743
H10,3.233,0.318,-1.434
H11,2.088,1.209,-2.460
H12,2.816,1.998,-1.038
H13,0.175,2.072,-1.363
H14,-1.537,1.782,0.363
H15,-2.492,-0.046,1.478
H16,-1.479,-0.880,2.666
H17,-0.335,-2.771,-0.568
H18,0.358,-1.291,0.035

O=P(O)(O)O/C=C/S

Bonds of each atom but hydrogen, with their lengths:
O1: P2 1.455
P2: O1 1.455, O3 1.573, O4 1.573, O5 1.581
O3: P2 1.573, H9 0.960
O4: P2 1.573, H10 0.962
O5: P2 1.581, C6 1.390
C6: O5 1.390, C7 1.328, H11 1.082
C7: C6 1.328, S8 1.750, H12 1.081
S8: C7 1.750, H13 1.338

Double bonds: O1=P2, C6=C7

Angles: O1–P2–O3 116°, O1–P2–O4 117°, O1–P2–O5 116°, O3–P2–O4 102°, O3–P2–O5 103°, O4–P2–O5 102°, P2–O5–C6 119°, O5–C6–C7 119°, C6–C7–S8 126°

atom,x (Å),y (Å),z (Å)
O1,0.641,-2.064,0.720
P2,0.193,-0.828,1.344
O3,1.328,0.120,1.881
O4,-0.748,-0.972,2.596
O5,-0.654,0.136,0.421
C6,-0.283,0.281,-0.911
C7,-0.539,1.425,-1.535
S8,-0.212,1.770,-3.219
H9,2.133,-0.368,2.071
H10,-1.339,-1.726,2.513
H11,0.169,-0.593,-1.360
H12,-0.998,2.242,-0.997
H13,0.308,0.576,-3.525

C/N=C(/CS(C)(=O)=O)OC(F)(F)F

Bonds of each atom but hydrogen, with their lengths:
C1: N2 1.455, H14 1.088, H15 1.090, H16 1.085
N2: C1 1.455, C3 1.257
C3: N2 1.257, C4 1.497, O9 1.392
C4: C3 1.497, S5 1.796, H17 1.087, H18 1.085
S5: C4 1.796, C6 1.763, O7 1.432, O8 1.431
C6: S5 1.763, H19 1.086, H20 1.087, H21 1.087
O7: S5 1.432
O8: S5 1.431
O9: C3 1.392, C10 1.354
C10: O9 1.354, F11 1.326, F12 1.336, F13 1.316
F11: C10 1.326
F12: C10 1.336
F13: C10 1.316

Double bonds: N2=C3, S5=O7, S5=O8

Angles: C1–N2–C3 119°, N2–C3–C4 121°, N2–C3–O9 119°, C4–C3–O9 120°, C3–C4–S5 111°, C4–S5–C6 104°, C4–S5–O7 108°, C4–S5–O8 106°, C6–S5–O7 108°, C6–S5–O8 109°, O7–S5–O8 121°, C3–O9–C10 121°, O9–C10–F11 113°, O9–C10–F12 112°, O9–C10–F13 107°, F11–C10–F12 108°, F11–C10–F13 108°, F12–C10–F13 109°

atom,x (Å),y (Å),z (Å)
C1,-2.576,0.425,-0.782
N2,-1.489,-0.391,-0.262
C3,-0.556,0.170,0.367
C4,0.617,-0.619,0.858
S5,1.850,-0.826,-0.431
C6,1.124,-2.013,-1.514
O7,1.961,0.417,-1.134
O8,2.994,-1.416,0.194
O9,-0.559,1.555,0.503
C10,0.040,2.157,1.557
F11,1.363,2.160,1.468
F12,-0.284,1.564,2.710
F13,-0.379,3.404,1.591
H14,-2.963,1.109,-0.029
H15,-2.227,1.018,-1.627
H16,-3.370,-0.233,-1.118
H17,0.286,-1.611,1.155
H18,1.162,-0.161,1.677
H19,0.144,-1.661,-1.821
H20,1.060,-2.968,-0.998
H21,1.801,-2.079,-2.362

O=C(CCl)[C@@H](O)c1ccccc1

Bonds of each atom but hydrogen, with their lengths:
O1: C2 1.211
C2: O1 1.211, C3 1.511, C5 1.525
C3: C2 1.511, Cl4 1.781, H13 1.087, H14 1.084
Cl4: C3 1.781
C5: C2 1.525, O6 1.401, C7 1.515, H15 1.093
O6: C5 1.401, H16 0.968
C7: C5 1.515, C8 1.392, C12 1.394
C8: C7 1.392, C9 1.392, H17 1.081
C9: C8 1.392, C10 1.389, H18 1.081
C10: C9 1.389, C11 1.391, H19 1.082
C11: C10 1.391, C12 1.389, H20 1.080
C12: C7 1.394, C11 1.389, H21 1.081

Double bond: O1=C2
Aromatic bonds: C7:C8, C7:C12, C8:C9, C9:C10, C10:C11, C11:C12

Angles: O1–C2–C3 120°, O1–C2–C5 120°, C3–C2–C5 120°, C2–C3–Cl4 111°, C2–C5–O6 109°, C2–C5–C7 109°, O6–C5–C7 112°, C5–C7–C8 121°, C5–C7–C12 120°, C8–C7–C12 120°, C7–C8–C9 120°, C8–C9–C10 120°, C9–C10–C11 120°, C10–C11–C12 120°, C7–C12–C11 120°

atom,x (Å),y (Å),z (Å)
O1,0.378,-2.817,-1.253
C2,0.118,-2.110,-0.305
C3,-1.242,-2.182,0.350
Cl4,-1.103,-2.399,2.112
C5,1.140,-1.092,0.190
O6,2.316,-1.219,-0.560
C7,0.540,0.294,0.076
C8,0.049,0.949,1.202
C9,-0.538,2.205,1.081
C10,-0.637,2.809,-0.166
C11,-0.145,2.158,-1.293
C12,0.442,0.905,-1.173
H13,-1.784,-1.255,0.180
H14,-1.786,-3.027,-0.055
H15,1.340,-1.301,1.244
H16,2.153,-1.928,-1.198
H17,0.129,0.479,2.172
H18,-0.909,2.712,1.961
H19,-1.090,3.787,-0.260
H20,-0.214,2.628,-2.263
H21,0.842,0.401,-2.042

CN(C)C(=O)C(=O)F

Bonds of each atom but hydrogen, with their lengths:
C1: N2 1.451, H9 1.090, H10 1.089, H11 1.084
N2: C1 1.451, C3 1.449, C4 1.347
C3: N2 1.449, H12 1.090, H13 1.090, H14 1.083
C4: N2 1.347, O5 1.216, C6 1.525
O5: C4 1.216
C6: C4 1.525, O7 1.183, F8 1.333
O7: C6 1.183
F8: C6 1.333

Double bonds: C4=O5, C6=O7

Angles: C1–N2–C3 116°, C1–N2–C4 118°, C3–N2–C4 125°, N2–C4–O5 126°, N2–C4–C6 117°, O5–C4–C6 117°, C4–C6–O7 127°, C4–C6–F8 111°, O7–C6–F8 122°

atom,x (Å),y (Å),z (Å)
C1,-0.637,1.014,-1.316
N2,-0.176,0.159,-0.238
C3,-1.103,-0.041,0.858
C4,1.081,-0.321,-0.293
O5,1.870,-0.152,-1.203
C6,1.577,-1.091,0.926
O7,1.594,-0.722,2.050
F8,2.113,-2.256,0.562
H9,-0.834,2.017,-0.938
H10,-1.556,0.609,-1.737
H11,0.131,1.056,-2.080
H12,-2.073,-0.321,0.448
H13,-1.218,0.875,1.437
H14,-0.767,-0.828,1.522

C[S@@](=O)C[C@@H](F)c1ccc([N+](=O)[O-])cc1

Bonds of each atom but hydrogen, with their lengths:
C1: S2 1.794, H16 1.088, H17 1.087, H18 1.089
S2: C1 1.794, O3 1.485, C4 1.810
O3: S2 1.485
C4: S2 1.810, C5 1.522, H19 1.090, H20 1.090
C5: C4 1.522, F6 1.391, C7 1.502, H21 1.090
F6: C5 1.391
C7: C5 1.502, C8 1.394, C15 1.394
C8: C7 1.394, C9 1.388, H22 1.082
C9: C8 1.388, C10 1.386, H23 1.078
C10: C9 1.386, N11 1.469, C14 1.386
N11: C10 1.469, O12 1.223, O13 1.221
O12: N11 1.223
O13: N11 1.221
C14: C10 1.386, C15 1.387, H24 1.079
C15: C7 1.394, C14 1.387, H25 1.079

Double bonds: S2=O3, N11=O12
Aromatic bonds: C7:C8, C7:C15, C8:C9, C9:C10, C10:C14, C14:C15

Angles: C1–S2–O3 107°, C1–S2–C4 96°, O3–S2–C4 106°, S2–C4–C5 110°, C4–C5–F6 106°, C4–C5–C7 113°, F6–C5–C7 110°, C5–C7–C8 120°, C5–C7–C15 120°, C8–C7–C15 120°, C7–C8–C9 120°, C8–C9–C10 118°, C9–C10–N11 119°, C9–C10–C14 122°, N11–C10–C14 119°, C10–N11–O12 117°, C10–N11–O13 118°, O12–N11–O13 125°, C10–C14–C15 119°, C7–C15–C14 120°

atom,x (Å),y (Å),z (Å)
C1,-2.619,2.219,-2.032
S2,-1.356,0.989,-1.700
O3,-0.576,0.813,-2.951
C4,-0.347,2.048,-0.634
C5,1.020,1.414,-0.422
F6,1.750,2.306,0.357
C7,0.955,0.079,0.264
C8,0.901,-1.085,-0.502
C9,0.788,-2.323,0.115
C10,0.742,-2.369,1.499
N11,0.625,-3.676,2.160
O12,0.576,-3.688,3.382
O13,0.582,-4.668,1.449
C14,0.802,-1.228,2.284
C15,0.906,0.004,1.655
H16,-2.158,3.078,-2.515
H17,-3.342,1.754,-2.698
H18,-3.102,2.500,-1.097
H19,-0.864,2.164,0.319
H20,-0.227,3.014,-1.125
H21,1.529,1.321,-1.381
H22,0.936,-1.018,-1.581
H23,0.744,-3.239,-0.452
H24,0.768,-1.317,3.359
H25,0.970,0.907,2.243